**Computed isomers (gas phase, 298.15 K)**

C12H16O4 (±0.3 kcal/mol):

{"isomer": "Cc1ccc([C@H](O)[C@@H](O)CCC(=O)O)cc1", "relative_enthalpy_kcal_per_mol": 0.0}
{"isomer": "Cc1ccc([C@H](O)[C@H](O)CCC(=O)O)cc1", "relative_enthalpy_kcal_per_mol": 0.6}

C9H10O2S2 (±0.2 kcal/mol):

{"isomer": "CS[C@H]1COC(=O)[C@@H]1c1cccs1", "relative_enthalpy_kcal_per_mol": 0.0}
{"isomer": "CS[C@H]1COC(=O)[C@H]1c1cccs1", "relative_enthalpy_kcal_per_mol": 1.5}

C5H6ClF3O (±0.2 kcal/mol):

{"isomer": "FC(F)(F)[C@H]1C[C@H](Cl)CO1", "relative_enthalpy_kcal_per_mol": 0.0}
{"isomer": "FC(F)(F)[C@H]1C[C@@H](Cl)CO1", "relative_enthalpy_kcal_per_mol": 0.8}

C16H16FN3O2 (±0.3 kcal/mol):

{"isomer": "CC(=O)[C@H]1[C@H](F)CCN1CC(=O)c1ccc2cccnc2n1", "relative_enthalpy_kcal_per_mol": 0.0}
{"isomer": "CC(=O)[C@H]1[C@@H](F)CCN1CC(=O)c1ccc2cccnc2n1", "relative_enthalpy_kcal_per_mol": 0.9}

C5H8O3S (±0.4 kcal/mol):

{"isomer": "O=C1OC[C@H](S)[C@H]1CO", "relative_enthalpy_kcal_per_mol": 0.0}
{"isomer": "C[S@](=O)[C@@H]1CCOC1=O", "relative_enthalpy_kcal_per_mol": 14.2}
{"isomer": "C[S@](=O)[C@@H]1COC(=O)C1", "relative_enthalpy_kcal_per_mol": 14.4}
{"isomer": "CS[C@H]1O[C@@H]1CC(=O)O", "relative_enthalpy_kcal_per_mol": 18.2}
{"isomer": "COC(=O)[C@H]1O[C@@H]1SC", "relative_enthalpy_kcal_per_mol": 31.3}
{"isomer": "C=C[C@H]1O[C@@H]1S(C)(=O)=O", "relative_enthalpy_kcal_per_mol": 52.9}
{"isomer": "C=C([C@H]1CO1)S(C)(=O)=O", "relative_enthalpy_kcal_per_mol": 53.6}
{"isomer": "C[S@](=O)[C@H]1O[C@@H]1[C@@H]1CO1", "relative_enthalpy_kcal_per_mol": 78.7}

C6H12F2O (±0.4 kcal/mol):

{"isomer": "CC(C)C[C@H](O)C(F)F", "relative_enthalpy_kcal_per_mol": 0.0}
{"isomer": "OCCCCCC(F)F", "relative_enthalpy_kcal_per_mol": 4.3}

C4H7FO4 (±0.4 kcal/mol):

{"isomer": "CC(=O)OCC(O)(O)F", "relative_enthalpy_kcal_per_mol": 0.0}
{"isomer": "COC(=O)CC(O)(O)F", "relative_enthalpy_kcal_per_mol": 0.1}
{"isomer": "O=C(O)CC(O)(O)CF", "relative_enthalpy_kcal_per_mol": 3.4}

C10H7ClF3NO (±0.3 kcal/mol):

{"isomer": "O=C1N[C@H](c2ccc(C(F)(F)F)cc2)[C@H]1Cl", "relative_enthalpy_kcal_per_mol": 0.0}
{"isomer": "O=C1N[C@H](c2ccc(C(F)(F)F)cc2)[C@@H]1Cl", "relative_enthalpy_kcal_per_mol": 0.6}